Computed conformers (isolated molecules, atoms numbered as in the SMILES, hydrogens last, ±0.004 eV):

COC/N=C/C=C\C(=O)OC

| conformer | shape | relative energy (eV) |
| --- | --- | --- |
| 1 | C1-O2-C3-N4 180°; O2-C3-N4-C5 -1°; N4-C5-C6-C7 -180°; C6-C7-C8-O9 0°; C7-C8-O10-C11 -180° | 0.000 |
| 2 | C1-O2-C3-N4 -69°; O2-C3-N4-C5 -135°; N4-C5-C6-C7 177°; C6-C7-C8-O9 2°; C7-C8-O10-C11 180° | 0.018 |
| 3 | C1-O2-C3-N4 67°; O2-C3-N4-C5 -139°; N4-C5-C6-C7 179°; C6-C7-C8-O9 4°; C7-C8-O10-C11 -180° | 0.030 |
| 4 | C1-O2-C3-N4 -69°; O2-C3-N4-C5 -134°; N4-C5-C6-C7 178°; C6-C7-C8-O9 179°; C7-C8-O10-C11 180° | 0.090 |
| 5 | C1-O2-C3-N4 -69°; O2-C3-N4-C5 -66°; N4-C5-C6-C7 180°; C6-C7-C8-O9 -5°; C7-C8-O10-C11 -180° | 0.113 |

COC/N=C\C=C\C(=O)OC

| conformer | shape | relative energy (eV) |
| --- | --- | --- |
| 1 | C1-O2-C3-N4 -66°; O2-C3-N4-C5 -173°; N4-C5-C6-C7 -179°; C6-C7-C8-O9 0°; C7-C8-O10-C11 -180° | 0.000 |
| 2 | C1-O2-C3-N4 66°; O2-C3-N4-C5 173°; N4-C5-C6-C7 178°; C6-C7-C8-O9 180°; C7-C8-O10-C11 -180° | 0.027 |
| 3 | C1-O2-C3-N4 70°; O2-C3-N4-C5 59°; N4-C5-C6-C7 179°; C6-C7-C8-O9 0°; C7-C8-O10-C11 -180° | 0.050 |
| 4 | C1-O2-C3-N4 -69°; O2-C3-N4-C5 -59°; N4-C5-C6-C7 -179°; C6-C7-C8-O9 -180°; C7-C8-O10-C11 -180° | 0.063 |
| 5 | C1-O2-C3-N4 -180°; O2-C3-N4-C5 -179°; N4-C5-C6-C7 -180°; C6-C7-C8-O9 1°; C7-C8-O10-C11 -180° | 0.085 |

O=C(COC1CC1)C1CCSCC1

| conformer | shape | relative energy (eV) |
| --- | --- | --- |
| 1 | O1-C2-C3-O4 160°; C2-C3-O4-C5 176°; C3-O4-C5-C6 -151°; O1-C2-C8-C9 -14°; C2 on C8 equatorial | 0.000 |
| 2 | O1-C2-C3-O4 160°; C2-C3-O4-C5 173°; C3-O4-C5-C6 -151°; O1-C2-C8-C9 -13°; C2 on C8 equatorial | 0.001 |
| 3 | O1-C2-C3-O4 -162°; C2-C3-O4-C5 180°; C3-O4-C5-C6 -152°; O1-C2-C8-C9 -110°; C2 on C8 equatorial | 0.005 |
| 4 | O1-C2-C3-O4 -3°; C2-C3-O4-C5 -70°; C3-O4-C5-C6 -146°; O1-C2-C8-C9 -39°; C2 on C8 equatorial | 0.048 |
| 5 | O1-C2-C3-O4 6°; C2-C3-O4-C5 -97°; C3-O4-C5-C6 77°; O1-C2-C8-C9 -81°; C2 on C8 equatorial | 0.099 |

C=CC/C=N\C[N+](=O)[O-]

| conformer | shape | relative energy (eV) |
| --- | --- | --- |
| 1 | C1-C2-C3-C4 112°; C2-C3-C4-N5 122°; C4-N5-C6-N7 -83°; N5-C6-N7-O8 -146° | 0.000 |
| 2 | C1-C2-C3-C4 9°; C2-C3-C4-N5 -87°; C4-N5-C6-N7 -96°; N5-C6-N7-O8 -136° | 0.011 |
| 3 | C1-C2-C3-C4 -113°; C2-C3-C4-N5 -132°; C4-N5-C6-N7 -78°; N5-C6-N7-O8 -154° | 0.018 |
| 4 | C1-C2-C3-C4 -121°; C2-C3-C4-N5 83°; C4-N5-C6-N7 180°; N5-C6-N7-O8 -99° | 0.041 |
| 5 | C1-C2-C3-C4 -115°; C2-C3-C4-N5 -108°; C4-N5-C6-N7 170°; N5-C6-N7-O8 -84° | 0.048 |